Computed conformers (isolated molecules, atoms numbered as in the SMILES, hydrogens last, machine-learned potential, ±0.1 kcal/mol):

**CCN1C[C@@]2(S)CCCN[C@@H]2S[C@@H]2CNC[C@@H]21**

{"conformer": "1", "shape": "C1-C2-N3-C4 -69°; C4-C5-S6-H25 -51°; C4 on C5 equatorial; S6 on C5 axial; S12 on C11 equatorial", "delta_e_kcal_per_mol": 0.00}
{"conformer": "2", "shape": "C1-C2-N3-C4 -69°; C4-C5-S6-H25 -49°; C4 on C5 equatorial; S6 on C5 axial; S12 on C11 equatorial", "delta_e_kcal_per_mol": 0.91}
{"conformer": "3", "shape": "C1-C2-N3-C4 72°; C4-C5-S6-H25 -45°; C4 on C5 equatorial; S6 on C5 axial; S12 on C11 equatorial", "delta_e_kcal_per_mol": 1.81}
{"conformer": "4", "shape": "C1-C2-N3-C4 -70°; C4-C5-S6-H25 -167°; C4 on C5 equatorial; S6 on C5 axial; S12 on C11 equatorial", "delta_e_kcal_per_mol": 2.65}
{"conformer": "5", "shape": "C1-C2-N3-C4 132°; C4-C5-S6-H25 -48°; C4 on C5 equatorial; S6 on C5 axial; S12 on C11 equatorial", "delta_e_kcal_per_mol": 3.06}

**CCN1C[C@@]2(S)CCCN[C@@H]2S[C@@H]2CNC[C@H]21**

{"conformer": "1", "shape": "C1-C2-N3-C4 62°; C4-C5-S6-H25 -160°; C4 on C5 equatorial; S6 on C5 axial; S12 on C11 equatorial", "delta_e_kcal_per_mol": 0.00}
{"conformer": "2", "shape": "C1-C2-N3-C4 -58°; C4-C5-S6-H25 -161°; C4 on C5 equatorial; S6 on C5 axial; S12 on C11 equatorial", "delta_e_kcal_per_mol": 2.07}
{"conformer": "3", "shape": "C1-C2-N3-C4 -137°; C4-C5-S6-H25 -163°; C4 on C5 equatorial; S6 on C5 axial; S12 on C11 equatorial", "delta_e_kcal_per_mol": 2.58}

**CCN1C[C@@]2(S)CCCN[C@@H]2S[C@H]2CNC[C@H]21**

{"conformer": "1", "shape": "C1-C2-N3-C4 71°; C4-C5-S6-H25 -156°; C4 on C5 equatorial; S6 on C5 axial; S12 on C11 equatorial", "delta_e_kcal_per_mol": 0.00}
{"conformer": "2", "shape": "C1-C2-N3-C4 -73°; C4-C5-S6-H25 -77°; C4 on C5 equatorial; S6 on C5 axial; S12 on C11 equatorial", "delta_e_kcal_per_mol": 0.02}
{"conformer": "3", "shape": "C1-C2-N3-C4 66°; C4-C5-S6-H25 -78°; C4 on C5 equatorial; S6 on C5 axial; S12 on C11 equatorial", "delta_e_kcal_per_mol": 1.06}
{"conformer": "4", "shape": "C1-C2-N3-C4 -72°; C4-C5-S6-H25 -55°; C4 on C5 equatorial; S6 on C5 axial; S12 on C11 equatorial", "delta_e_kcal_per_mol": 1.51}
{"conformer": "5", "shape": "C1-C2-N3-C4 -172°; C4-C5-S6-H25 -68°; C4 on C5 equatorial; S6 on C5 axial; S12 on C11 equatorial", "delta_e_kcal_per_mol": 1.68}

**CCN1C[C@@]2(S)CCCN[C@H]2S[C@@H]2CNC[C@@H]21**

{"conformer": "1", "shape": "C1-C2-N3-C4 -70°; C4-C5-S6-H25 -53°; C4 on C5 axial; S6 on C5 equatorial; S12 on C11 equatorial", "delta_e_kcal_per_mol": 0.00}
{"conformer": "2", "shape": "C1-C2-N3-C4 71°; C4-C5-S6-H25 -158°; C4 on C5 equatorial; S6 on C5 axial; S12 on C11 axial", "delta_e_kcal_per_mol": 3.64}
{"conformer": "3", "shape": "C1-C2-N3-C4 147°; C4-C5-S6-H25 -51°; C4 on C5 axial; S6 on C5 equatorial; S12 on C11 equatorial", "delta_e_kcal_per_mol": 3.72}
{"conformer": "4", "shape": "C1-C2-N3-C4 -69°; C4-C5-S6-H25 -53°; C4 on C5 axial; S6 on C5 equatorial; S12 on C11 equatorial", "delta_e_kcal_per_mol": 4.07}
{"conformer": "5", "shape": "C1-C2-N3-C4 -70°; C4-C5-S6-H25 34°; C4 on C5 equatorial; S6 on C5 axial; S12 on C11 axial", "delta_e_kcal_per_mol": 5.14}

**CCN1C[C@@H]2CCNC[C@@H]2C[C@@H]1CC(=O)[C@@H]1CC[C@H]2CCC[C@@H]2N1**

{"conformer": "1", "shape": "C1-C2-N3-C4 59°; C11-C12-C13-C14 60°; C12-C13-C14-O15 19°; C13-C14-C16-C17 -174°; C2 on N3 axial; C6 on C5 equatorial; C9 on C10 axial; C13 on C12 axial; C4 on C5 axial; C11 on C10 equatorial; C14 on C16 equatorial; C20 on C19 equatorial; C22 on C23 equatorial", "delta_e_kcal_per_mol": 0.00}
{"conformer": "2", "shape": "C1-C2-N3-C4 79°; C11-C12-C13-C14 62°; C12-C13-C14-O15 73°; C13-C14-C16-C17 -87°", "delta_e_kcal_per_mol": 0.77}
{"conformer": "3", "shape": "C1-C2-N3-C4 67°; C11-C12-C13-C14 69°; C12-C13-C14-O15 -1°; C13-C14-C16-C17 -88°", "delta_e_kcal_per_mol": 1.75}
{"conformer": "4", "shape": "C1-C2-N3-C4 -71°; C11-C12-C13-C14 68°; C12-C13-C14-O15 13°; C13-C14-C16-C17 99°", "delta_e_kcal_per_mol": 2.02}
{"conformer": "5", "shape": "C1-C2-N3-C4 -67°; C11-C12-C13-C14 -68°; C12-C13-C14-O15 23°; C13-C14-C16-C17 -156°", "delta_e_kcal_per_mol": 2.39}

**CCN1C[C@@H]2CCNC[C@@H]2C[C@@H]1CC(=O)[C@H]1CC[C@@H]2CCC[C@H]2N1**

{"conformer": "1", "shape": "C1-C2-N3-C4 79°; C11-C12-C13-C14 -88°; C12-C13-C14-O15 -110°; C13-C14-C16-C17 53°; C2 on N3 equatorial; C6 on C5 axial; C9 on C10 equatorial; C13 on C12 equatorial; C4 on C5 equatorial; C11 on C10 axial; C14 on C16 equatorial; C20 on C19 equatorial; C22 on C23 equatorial", "delta_e_kcal_per_mol": 0.00}
{"conformer": "2", "shape": "C1-C2-N3-C4 127°; C11-C12-C13-C14 72°; C12-C13-C14-O15 2°; C13-C14-C16-C17 37°; C2 on N3 equatorial; C6 on C5 axial; C9 on C10 equatorial; C13 on C12 equatorial; C4 on C5 equatorial; C11 on C10 axial; C14 on C16 equatorial; C20 on C19 equatorial; C22 on C23 equatorial", "delta_e_kcal_per_mol": 1.44}
{"conformer": "3", "shape": "C1-C2-N3-C4 -69°; C11-C12-C13-C14 -71°; C12-C13-C14-O15 80°; C13-C14-C16-C17 -109°; hydrogen bond N24-H···N3 2.19 Å", "delta_e_kcal_per_mol": 5.55}
{"conformer": "4", "shape": "C1-C2-N3-C4 -68°; C11-C12-C13-C14 -69°; C12-C13-C14-O15 80°; C13-C14-C16-C17 -109°; hydrogen bond N24-H···N3 2.17 Å", "delta_e_kcal_per_mol": 5.56}
{"conformer": "5", "shape": "C1-C2-N3-C4 -71°; C11-C12-C13-C14 167°; C12-C13-C14-O15 -25°; C13-C14-C16-C17 43°", "delta_e_kcal_per_mol": 7.17}